Tautomers, calculated (isolated molecules, 298.15 K, ±0.018 eV)

tautomer A: tautomer B; ΔH (A to B) (eV); ΔG (A to B) (eV); B at equilibrium (%)
FC(F)Nc1cnon1: FC(F)N=c1cno[nH]1; 0.823; 0.830; <1
FC(F)Oc1cnc[nH]1: FC(F)Oc1c[nH]cn1; -0.182; -0.189; >99